Effects of one substituent, calculated (isolated molecules, 298.15 K, from a machine-learned potential, ±0.5 kcal/mol)

Bond dissociation enthalpy:

substituent,molecule,product,bond dissociation enthalpy (kcal/mol)
ethyl,CCCC(=O)N(C)CS(C)(=O)=O,CC[CH]C(=O)N(C)CS(C)(=O)=O + [H],94.3
carbamoyl,CN(CS(C)(=O)=O)C(=O)CC(N)=O,CN(CS(C)(=O)=O)C(=O)[CH]C(N)=O + [H],96.3
isopropyl,CC(C)CC(=O)N(C)CS(C)(=O)=O,CC(C)[CH]C(=O)N(C)CS(C)(=O)=O + [H],94.5
amino,CN(CS(C)(=O)=O)C(=O)CN,CN(CS(C)(=O)=O)C(=O)[CH]N + [H],79.7
acetyl,CC(=O)CC(=O)N(C)CS(C)(=O)=O,CC(=O)[CH]C(=O)N(C)CS(C)(=O)=O + [H],94.6
cyclopropyl,CN(CS(C)(=O)=O)C(=O)CC1CC1,CN(CS(C)(=O)=O)C(=O)[CH]C1CC1 + [H],90.5
trifluoromethyl,CN(CS(C)(=O)=O)C(=O)CC(F)(F)F,CN(CS(C)(=O)=O)C(=O)[CH]C(F)(F)F + [H],100.4
acetamido,CC(=O)NCC(=O)N(C)CS(C)(=O)=O,CC(=O)N[CH]C(=O)N(C)CS(C)(=O)=O + [H],83.8
nitro,CN(CS(C)(=O)=O)C(=O)C[N+](=O)[O-],CN(CS(C)(=O)=O)C(=O)[CH][N+](=O)[O-] + [H],97.9
dimethylamino,CN(C)CC(=O)N(C)CS(C)(=O)=O,CN(C)[CH]C(=O)N(C)CS(C)(=O)=O + [H],82.3
hydroxy,CN(CS(C)(=O)=O)C(=O)CO,CN(CS(C)(=O)=O)C(=O)[CH]O + [H],84.4
fluoro,CN(CS(C)(=O)=O)C(=O)CF,CN(CS(C)(=O)=O)C(=O)[CH]F + [H],94.7
methoxycarbonyl,COC(=O)CC(=O)N(C)CS(C)(=O)=O,COC(=O)[CH]C(=O)N(C)CS(C)(=O)=O + [H],95.8
methoxy,COCC(=O)N(C)CS(C)(=O)=O,CO[CH]C(=O)N(C)CS(C)(=O)=O + [H],89.1
methylthio,CSCC(=O)N(C)CS(C)(=O)=O,CS[CH]C(=O)N(C)CS(C)(=O)=O + [H],86.9
carboxy,CN(CS(C)(=O)=O)C(=O)CC(=O)O,CN(CS(C)(=O)=O)C(=O)[CH]C(=O)O + [H],93.0
chloro,CN(CS(C)(=O)=O)C(=O)CCl,CN(CS(C)(=O)=O)C(=O)[CH]Cl + [H],93.2
formyl,CN(CS(C)(=O)=O)C(=O)CC=O,CN(CS(C)(=O)=O)C(=O)[CH]C=O + [H],92.2
acetoxy,CC(=O)OCC(=O)N(C)CS(C)(=O)=O,CC(=O)O[CH]C(=O)N(C)CS(C)(=O)=O + [H],95.9
methyl,CCC(=O)N(C)CS(C)(=O)=O,C[CH]C(=O)N(C)CS(C)(=O)=O + [H],93.8
methylsulfonyl,CN(CS(C)(=O)=O)C(=O)CS(C)(=O)=O,CN(CS(C)(=O)=O)C(=O)[CH]S(C)(=O)=O + [H],102.1
aminomethyl,CN(CS(C)(=O)=O)C(=O)CCN,CN(CS(C)(=O)=O)C(=O)[CH]CN + [H],95.7
mercapto,CN(CS(C)(=O)=O)C(=O)CS,CN(CS(C)(=O)=O)C(=O)[CH]S + [H],84.3
cyano,CN(CS(C)(=O)=O)C(=O)CC#N,CN(CS(C)(=O)=O)C(=O)[CH]C#N + [H],92.4
ethynyl,C#CCC(=O)N(C)CS(C)(=O)=O,C#C[CH]C(=O)N(C)CS(C)(=O)=O + [H],87.5
bromo,CN(CS(C)(=O)=O)C(=O)CBr,CN(CS(C)(=O)=O)C(=O)[CH]Br + [H],94.8
vinyl,C=CCC(=O)N(C)CS(C)(=O)=O,C=C[CH]C(=O)N(C)CS(C)(=O)=O + [H],81.5
benzyl,CN(CS(C)(=O)=O)C(=O)CCc1ccccc1,CN(CS(C)(=O)=O)C(=O)[CH]Cc1ccccc1 + [H],95.2
tert-butyl,CN(CS(C)(=O)=O)C(=O)CC(C)(C)C,CN(CS(C)(=O)=O)C(=O)[CH]C(C)(C)C + [H],94.6
hydroxymethyl,CN(CS(C)(=O)=O)C(=O)CCO,CN(CS(C)(=O)=O)C(=O)[CH]CO + [H],96.3
phenyl,CN(CS(C)(=O)=O)C(=O)Cc1ccccc1,CN(CS(C)(=O)=O)C(=O)[CH]c1ccccc1 + [H],86.0

substituent,molecule,product,bond dissociation enthalpy (kcal/mol)
tert-butyl,CN(C)c1ccc(C(C)(C)C)[nH]1,CN(C)c1c[c]c(C(C)(C)C)[nH]1 + [H],118.4
phenyl,CN(C)c1ccc(-c2ccccc2)[nH]1,CN(C)c1c[c]c(-c2ccccc2)[nH]1 + [H],118.7
H,CN(C)c1ccc[nH]1,CN(C)c1c[c]c[nH]1 + [H],118.8
methoxy,COc1ccc(N(C)C)[nH]1,COc1[c]cc(N(C)C)[nH]1 + [H],119.3
methyl,Cc1ccc(N(C)C)[nH]1,Cc1[c]cc(N(C)C)[nH]1 + [H],118.8
cyano,CN(C)c1ccc(C#N)[nH]1,CN(C)c1c[c]c(C#N)[nH]1 + [H],120.1
methoxycarbonyl,COC(=O)c1ccc(N(C)C)[nH]1,COC(=O)c1[c]cc(N(C)C)[nH]1 + [H],119.8
benzyl,CN(C)c1ccc(Cc2ccccc2)[nH]1,CN(C)c1c[c]c(Cc2ccccc2)[nH]1 + [H],118.9
carbamoyl,CN(C)c1ccc(C(N)=O)[nH]1,CN(C)c1c[c]c(C(N)=O)[nH]1 + [H],118.2
aminomethyl,CN(C)c1ccc(CN)[nH]1,CN(C)c1c[c]c(CN)[nH]1 + [H],118.8
trifluoromethoxy,CN(C)c1ccc(OC(F)(F)F)[nH]1,CN(C)c1c[c]c(OC(F)(F)F)[nH]1 + [H],120.6
hydroxymethyl,CN(C)c1ccc(CO)[nH]1,CN(C)c1c[c]c(CO)[nH]1 + [H],118.9
isopropyl,CC(C)c1ccc(N(C)C)[nH]1,CC(C)c1[c]cc(N(C)C)[nH]1 + [H],118.6
trifluoromethyl,CN(C)c1ccc(C(F)(F)F)[nH]1,CN(C)c1c[c]c(C(F)(F)F)[nH]1 + [H],120.1
cyclopropyl,CN(C)c1ccc(C2CC2)[nH]1,CN(C)c1c[c]c(C2CC2)[nH]1 + [H],118.8
dimethylphosphino,CN(C)c1ccc(P(C)C)[nH]1,CN(C)c1c[c]c(P(C)C)[nH]1 + [H],118.2

Deprotonation enthalpy:

substituent,molecule,product,deprotonation enthalpy (kcal/mol)
carbamoyl,NC(=O)C1CCN(Cl)C1,NC(=O)[C-]1CCN(Cl)C1,366.8
cyano,N#CC1CCN(Cl)C1,N#C[C-]1CCN(Cl)C1,363.4
nitro,O=[N+]([O-])C1CCN(Cl)C1,O=[N+]([O-])[C-]1CCN(Cl)C1,347.4
carboxy,O=C(O)C1CCN(Cl)C1,O=C(O)[C-]1CCN(Cl)C1,359.7
acetyl,CC(=O)C1CCN(Cl)C1,CC(=O)[C-]1CCN(Cl)C1,358.5
formyl,O=CC1CCN(Cl)C1,O=C[C-]1CCN(Cl)C1,354.3
methoxycarbonyl,COC(=O)C1CCN(Cl)C1,COC(=O)[C-]1CCN(Cl)C1,362.3
methylsulfonyl,CS(=O)(=O)C1CCN(Cl)C1,CS(=O)(=O)[C-]1CCN(Cl)C1,359.5